Bond strengths (calculated, gas phase, 298.15 K, from a machine-learned potential, ±0.5 kcal/mol)

NCCC=NCN

bond: radicals formed | bond dissociation enthalpy (kcal/mol)
C-N: [N]=CCCN + [CH2]N | 71.1
C-C: [CH2]N + [CH2]C=NCN | 72.7
C-N: [CH2]N=CCCN + [NH2] | 77.3
C-H: N[CH]N=CCCN + [H] | 80.5
C-N: [NH2] + [CH2]CC=NCN | 87.0
C-H: NC[CH]C=NCN + [H] | 89.4
C-C: [CH2]CN + [CH]=NCN | 91.6
C-H: N[CH]CC=NCN + [H] | 92.1
C-H: NCC[C]=NCN + [H] | 96.8
N-H: [NH]CCC=NCN + [H] | 100.9
N-H: [NH]CN=CCCN + [H] | 101.2

CCC1CCC(C(F)(F)F)C(CN)C1

C-C: CCC1C[CH]C(C(F)(F)F)CC1 + [CH2]N | 80.3
C-N: [CH2]C1CC(CC)CCC1C(F)(F)F + [NH2] | 85.8
C-C: [CH2]C + NCC1C[CH]CCC1C(F)(F)F | 87.4
C-C: [CH3] + [CH2]C1CCC(C(F)(F)F)C(CN)C1 | 88.8
C-H: CCC1CCC(C(F)(F)F)C([CH]N)C1 + [H] | 92.3
C-H: CC[C]1CCC(C(F)(F)F)C(CN)C1 + [H] | 96.9
C-H: CCC1CCC(C(F)(F)F)[C](CN)C1 + [H] | 97.3
C-H: C[CH]C1CCC(C(F)(F)F)C(CN)C1 + [H] | 98.2
C-H: CCC1CC[C](C(F)(F)F)C(CN)C1 + [H] | 98.5
C-H: CCC1[CH]CC(C(F)(F)F)C(CN)C1 + [H] | 98.9
C-H: CCC1[CH]C(CN)C(C(F)(F)F)CC1 + [H] | 99.0
C-C: CCC1CC[CH]C(CN)C1 + F[C](F)F | 99.3
N-H: CCC1CCC(C(F)(F)F)C(C[NH])C1 + [H] | 99.5
C-H: CCC1C[CH]C(C(F)(F)F)C(CN)C1 + [H] | 99.5
C-H: [CH2]CC1CCC(C(F)(F)F)C(CN)C1 + [H] | 101.3
C-F: CCC1CCC([C](F)F)C(CN)C1 + [F] | 126.4

COCC=CC(=O)CC(F)(F)F

C-O: C[O] + [CH2]C=CC(=O)CC(F)(F)F | 67.6
C-H: CO[CH]C=CC(=O)CC(F)(F)F + [H] | 75.7
C-C: COCC=C[C]=O + [CH2]C(F)(F)F | 83.0
C-O: [CH3] + [O]CC=CC(=O)CC(F)(F)F | 84.6
C-C: [CH2]C(=O)C=CCOC + F[C](F)F | 91.5
C-H: [CH2]OCC=CC(=O)CC(F)(F)F + [H] | 96.9
C-H: COCC=CC(=O)[CH]C(F)(F)F + [H] | 97.8
C-C: [CH]=CCOC + O=[C]CC(F)(F)F | 97.9
C-C: [CH2]OC + [CH]=CC(=O)CC(F)(F)F | 98.4
C-H: COC[C]=CC(=O)CC(F)(F)F + [H] | 110.0
C-H: COCC=[C]C(=O)CC(F)(F)F + [H] | 112.3
C-F: COCC=CC(=O)C[C](F)F + [F] | 126.5

NC(=O)c1cnccn1

C-C: N[C]=O + [c]1cnccn1 | 98.8
C-N: [NH2] + O=[C]c1cnccn1 | 104.8
C-H: NC(=O)c1cn[c]cn1 + [H] | 108.0
C-H: NC(=O)c1cnc[c]n1 + [H] | 108.3
C-H: NC(=O)c1[c]nccn1 + [H] | 109.9
N-H: [NH]C(=O)c1cnccn1 + [H] | 116.7